## Deprotonation enthalpies (calculated, isolated molecules, 298.15 K, ±1.9 kJ/mol)

### CC(C)C=CCC#N

ion formed: atom; deprotonation enthalpy (kJ/mol)
CC(C)C=C[CH-]C#N: C; 1487

### CC(C)C=CCO

CC(C)C=CC[O-]: O; 1566

### CC(C)C=CS

CC(C)C=C[S-]: S; 1437

### CC(C)C=Cc1ccc(N)cc1

CC(C)C=Cc1ccc([NH-])cc1: N; 1512